Calculated geometry and vibrations (isolated molecules, Å, at the energy minimum)

C=CC(=O)C[SiH3], C4H8OSi

Harmonic vibrations (cm^-1): 54, 107, 115, 152, 306, 456, 476, 518, 538, 604, 682, 798, 841, 884, 939, 964, 969, 971, 1002, 1026, 1125, 1169, 1294, 1309, 1446, 1461, 1667, 1726, 2257, 2260, 2277, 3066, 3127, 3159, 3187, 3249
Zero-point energy: 66.0 kcal/mol
Entropy at 298.15 K (vibrations below 60 cm^-1 counted as 60): 365.0 J/(mol K)
Rotational constants (GHz): 3.844, 2.059, 1.514

14
C=CC(=O)C[SiH3] C4H8OSi
H -3.09 -0.30 -0.55
O 0.74 1.84 -1.23
H 2.16 -1.67 1.60
C 0.10 1.09 -0.51
C -1.30 0.75 -0.88
H -0.02 0.35 1.52
H -1.64 1.23 -1.79
H 1.48 1.17 1.07
Si 1.55 -1.16 0.36
H -1.76 -0.59 0.69
H 2.59 -0.97 -0.67
C -2.09 -0.09 -0.21
C 0.71 0.49 0.72
H 0.56 -2.14 -0.12

Oc1ccc(F)c([C@@H](O)c2cncnc2)c1, C11H9FN2O2

Harmonic vibrations (cm^-1): 22, 39, 56, 143, 166, 175, 212, 244, 288, 313, 328, 342, 376, 403, 404, 453, 469, 518, 554, 592, 631, 641, 687, 729, 742, 762, 817, 834, 853, 891, 934, 956, 973, 995, 1017, 1057, 1075, 1123, 1132, 1165, 1193, 1196, 1212, 1220, 1247, 1262, 1288, 1322, 1335, 1360, 1388, 1417, 1446, 1474, 1487, 1545, 1610, 1632, 1660, 1672, 3024, 3166, 3172, 3193, 3194, 3210, 3223, 3838, 3846
Zero-point energy: 117.1 kcal/mol
Entropy at 298.15 K (vibrations below 60 cm^-1 counted as 60): 479.1 J/(mol K)
Rotational constants (GHz): 0.975, 0.344, 0.313

25
Oc1ccc(F)c([C@@H](O)c2cncnc2)c1 C11H9FN2O2
H -1.03 1.01 1.72
C -0.57 -1.49 0.80
C -0.12 -2.79 0.69
N -2.85 1.96 -1.63
C -0.15 1.62 -1.51
O 0.81 1.86 1.29
H -0.83 -3.60 0.65
C 0.30 -0.41 0.86
H 0.46 2.76 1.30
C 1.67 -0.66 0.81
C -2.02 2.14 -2.66
F -1.89 -1.25 0.86
H 1.64 -4.03 0.55
C -0.90 1.40 -0.36
C -0.26 0.99 0.95
C 1.25 -3.03 0.64
O 3.47 -2.25 0.65
C -2.27 1.59 -0.48
H -2.93 1.43 0.36
H -2.47 2.44 -3.59
C 2.14 -1.96 0.70
N -0.69 2.00 -2.66
H 2.35 0.18 0.87
H 0.93 1.50 -1.49
H 3.97 -1.43 0.70